Calculated isomers (isolated molecules, 298.15 K)

**C6H5N7O (±0.03 eV)**

isomer	relative enthalpy (eV)
O=C(Nc1ccncn1)c1nn[nH]n1	0.000
O=C(Nc1cncnn1)c1ncn[nH]1	0.075
O=C(Nc1cnncn1)c1nc[nH]n1	0.105
O=C(Nc1nn[nH]n1)c1ccncn1	0.165
O=C(Nc1cnccn1)n1cnnn1	0.329
O=C(Nc1cncnn1)c1cn[nH]n1	0.717
Nc1ncnnc1/C=N/c1cnon1	2.575
O=C(Cc1nn[nH]n1)c1cnnnc1	2.614

**C10H11B (±0.02 eV)**

isomer	relative enthalpy (eV)
CC#CBCc1ccccc1	0.000
C#CBCCc1ccccc1	0.263
C#CCBc1ccc(C)cc1	0.312
C#CCBCc1ccccc1	0.453
C#CCCBc1ccccc1	0.477

**C12H17NO2 (±0.03 eV)**

isomer	relative enthalpy (eV)
CC(C)[C@H](Cc1ccc(N)cc1)C(=O)O	0.000
CC(C)C[C@H](C(=O)O)c1ccc(N)cc1	0.010
CC(C)(C)COC(=O)c1cccc(N)c1	0.188
CC(C)(C)c1cccc(OCC(N)=O)c1	0.510
CC(C)(C)c1cccc(CC[N+](=O)[O-])c1	3.206
CC(C)(C)CCc1cccc([N+](=O)[O-])c1	3.238

**C5H6F3NO3 (±0.01 eV)**

isomer	relative enthalpy (eV)
COCC(=O)O/N=C/C(F)(F)F	0.000
COCC(=O)O/N=C\C(F)(F)F	0.083

**C8H7NO4 (±0.01 eV)**

isomer	relative enthalpy (eV)
C#CC[C@H]1C(=O)NC(=O)[C@@H]1C(=O)O	0.000
C#CC[C@H]1C(=O)NC(=O)[C@H]1C(=O)O	0.064

**C4H4ClF3O3 (±0.02 eV)**

isomer	relative enthalpy (eV)
O=C(OCCl)OCC(F)(F)F	0.000
O=C(OCC(F)(F)F)[C@H](O)Cl	0.061
O=C(OCCl)[C@H](O)C(F)(F)F	0.177

**C10H11N3O2 (±0.03 eV)**

isomer	relative enthalpy (eV)
CC(=O)Nc1ccc2nc(CO)[nH]c2c1	0.000
CC(=O)Oc1ccc2nc(CN)[nH]c2c1	0.148
N#C[C@](N)(CC(=O)O)c1ccc(N)cc1	0.313
CC(=O)N/C=N\C(=O)Cc1ccncc1	0.494
COCNC(=O)Nc1ccc(C#N)cc1	0.737
CC(=O)NC[C@](O)(C#N)c1ccncc1	0.800
[N-]=[N+]=NC(=O)C[C@H](O)Cc1ccccc1	2.111
C#Cc1nc(OCC)ncc1NC(C)=O	2.224
N#C[C@H]1CC[C@H]2[C@@H]1[C@@H]2[C@@H](O)c1ncon1	3.030
OCc1ccccc1NCc1cnon1	3.334
N#C[C@H](CN)Cc1ccc([N+](=O)[O-])cc1	3.640
CN(C)c1cccc2cc([N+](=O)[O-])[nH]c12	3.742

**C6H6N2O4S (±0.01 eV)**

isomer	relative enthalpy (eV)
COc1c(/C=N/O)nsc1C(=O)O	0.000
COc1c(/C=N\O)nsc1C(=O)O	0.053